Calculated enthalpies of isomers (isolated molecules, 298.15 K)

**C14H13NO2 (±0.03 eV)**

isomer,relative enthalpy (eV)
Cc1ccc(-c2cccnc2CC(=O)O)cc1,0.000
CC(=O)Oc1cncc(Cc2ccccc2)c1,0.695
C=C/C=C(/C(=O)COC)c1ccc(C#N)cc1,2.719
O=C(O)[C@H](Cc1ccncc1)c1ccccc1,0.268
C=C(C)[C@H](O)/C=C/C(=O)c1ccc(C#N)cc1,2.206

**C9H15NO2 (±0.01 eV)**

isomer,relative enthalpy (eV)
O=C(O)[C@H]1CCC[C@@H](C2CC2)N1,0.014
O=C(O)[C@H]1CCC[C@H](C2CC2)N1,0.000

**C9H14N4O (±0.01 eV)**

isomer,relative enthalpy (eV)
c1n[nH]c(OC[C@H]2C[C@@H]3CC[C@H]3N2)n1,1.013
c1n[nH]c(OC[C@H]2C[C@H]3CC[C@@H]3N2)n1,1.027
c1n[nH]c(OC[C@H]2C[C@H]3CC[C@H]3N2)n1,0.100
c1n[nH]c(OC[C@H]2C[C@@H]3CC[C@@H]3N2)n1,0.000

**C7H9NO3 (±0.009 eV)**

isomer,relative enthalpy (eV)
COC(=O)/C=C/C=C/C(N)=O,0.000
COC(=O)/C=C/C=C\C(N)=O,0.111
COC(=O)/C=C\C=C\C(N)=O,0.094
COC(=O)/C=C\C=C/C(N)=O,0.140